**Conformers of CP(C)c1nnc([C@@H](O)[C@@H]2CC[C@H]3CCC[C@@H]3CCN2)[nH]1 (calculated, isolated molecules, atoms numbered as in the SMILES, hydrogens last, ±0.1 kcal/mol)**

conformer,shape,ΔE (kcal/mol)
1,C1-P2-C4-N5 37°; N6-C7-C8-O9 108°; C7-C8-O9-H29 -54°; C7-C8-C10-C11 66°; hydrogen bond N21-H···N20 2.22 Å,0.00
2,C1-P2-C4-N5 -158°; N6-C7-C8-O9 104°; C7-C8-O9-H29 -53°; C7-C8-C10-C11 66°; hydrogen bond N21-H···N20 2.15 Å,1.27
3,C1-P2-C4-N5 -22°; N6-C7-C8-O9 20°; C7-C8-O9-H29 -16°; C7-C8-C10-C11 -170°; hydrogen bond O9-H···N6 2.09 Å; hydrogen bond N21-H···N20 2.14 Å,2.85
4,C1-P2-C4-N5 -45°; N6-C7-C8-O9 -144°; C7-C8-O9-H29 87°; C7-C8-C10-C11 67°; hydrogen bond O9-H···N20 2.21 Å,3.48
5,C1-P2-C4-N5 175°; N6-C7-C8-O9 175°; C7-C8-O9-H29 157°; C7-C8-C10-C11 -48°; hydrogen bond O9-H···N20 2.13 Å,3.78